**Electron affinities of radicals, calculated (isolated molecules, 298.15 K, machine-learned potential, ±0.6 kcal/mol)**

radical,anion,electron affinity (kcal/mol)
COC(O)(C[CH]C(=O)O)c1ccc(F)cc1,COC(O)(C[CH-]C(=O)O)c1ccc(F)cc1,54.6
COC(O)(CCC([O])=O)c1ccc(F)cc1,COC(O)(CCC(=O)[O-])c1ccc(F)cc1,95.8